# Calculated isomers (gas phase, 298.15 K)

## C6H5F3O2 (±0.9 kJ/mol)

isomer: enthalpy above the lowest of these (kJ/mol)
C=C/C=C(/C=O)OC(F)(F)F: 0
C=C/C=C(\C=O)OC(F)(F)F: 6

## C11H14N2O2S2 (±1.1 kJ/mol)

O=C(Oc1ncns1)[C@H]1C[C@@H]2CCCC[C@H]2S1: 0
O=C(Oc1ncns1)[C@H]1C[C@H]2CCCC[C@@H]2S1: 2
O=C(Oc1ncns1)[C@H]1C[C@@H]2CCCC[C@@H]2S1: 3
O=C(Oc1ncns1)[C@H]1C[C@H]2CCCC[C@H]2S1: 4

## C7H7NO2 (±0.8 kJ/mol)

Nc1ccc(/C=[O+]\[O-])cc1: 0
Nc1ccc(/C=[O+]/[O-])cc1: 8

## C8H13NO3 (±0.9 kJ/mol)

CC(=O)N[C@H]1CC[C@@H]1CC(=O)O: 0
CC(=O)N[C@H]1CC[C@H]1CC(=O)O: 12

## C18H34FN3OS (±1.4 kJ/mol)

CC(C)(C)[C@H]1CN(CO[C@H]2CCC[C@@H](F)SC2)N[C@@H](N)[C@H]2CC[C@@H]21: 0
CC(C)(C)[C@H]1CN(CO[C@H]2CCC[C@H](F)SC2)N[C@H](N)[C@H]2CC[C@@H]21: 1
CC(C)(C)[C@H]1CN(CO[C@H]2CCC[C@H](F)SC2)N[C@H](N)[C@H]2CC[C@H]21: 7
CC(C)(C)[C@H]1CN(CO[C@H]2CCC[C@@H](F)SC2)N[C@@H](N)[C@H]2CC[C@H]21: 16

## C16H18O2S (±3 kJ/mol)

COc1cc(CSc2ccccc2)ccc1CCO: 0
COc1ccccc1CC[C@H](C(C)=O)c1cccs1: 1

## C14H15ClS (±3 kJ/mol)

CC(C)(C)c1ccc(-c2ccc(Cl)cc2)s1: 0
Cc1ccc([C@H](Cl)CCc2cccs2)cc1: 14
Cc1ccc(CC[C@H](Cl)c2cccs2)cc1: 16
C=C[C@H](S/C=C/c1ccc(Cl)cc1)C(=C)C: 183

## C6H10O2 (±0.8 kJ/mol)

C=CCO/C=C/OC: 0
C=CCO/C=C\OC: 2